**Bond strengths of CC(C)c1cccc2cc(CO)[nH]c12, computed (gas phase, 298.15 K, from a machine-learned potential, ±0.6 kcal/mol)**

bond	radicals formed	bond dissociation enthalpy (kcal/mol)
C-C	[CH3] + C[CH]c1cccc2cc(CO)[nH]c12	75.1
C-C	C[CH]C + OCc1cc2ccc[c]c2[nH]1	101.3
C-C	CC(C)c1cccc2c[c][nH]c12 + [CH2]O	107.4
C-O	[CH2]c1cc2cccc(C(C)C)c2[nH]1 + [OH]	79.3
C-H	[CH2]C(C)c1cccc2cc(CO)[nH]c12 + [H]	100.3
C-H	C[C](C)c1cccc2cc(CO)[nH]c12 + [H]	86.8
C-H	CC(C)c1[c]ccc2cc(CO)[nH]c12 + [H]	112.3
C-H	CC(C)c1c[c]cc2cc(CO)[nH]c12 + [H]	112.9
C-H	CC(C)c1cc[c]c2cc(CO)[nH]c12 + [H]	113.2
C-H	CC(C)c1cccc2[c]c(CO)[nH]c12 + [H]	119.8
C-H	CC(C)c1cccc2cc([CH]O)[nH]c12 + [H]	82.7
O-H	CC(C)c1cccc2cc(C[O])[nH]c12 + [H]	105.2
N-H	CC(C)c1cccc2c1[N]C(CO)=C2 + [H]	90.7